Enthalpies of isomers, calculated (isolated molecules, 298.15 K, machine-learned potential, ±1.1 kJ/mol):

C6H7ClF2S:

isomer: enthalpy above the lowest of these (kJ/mol)
C=C[C@H](Cl)S/C=C/C(F)F: 0.0
C=C[C@H](Cl)S/C=C\C(F)F: 3.7

C5H10BrNSi:

C=C[C@H](Br)N/C=C/[SiH3]: 0.0
C=C[C@H]([SiH3])N/C=C\Br: 34.8

C12H10O2:

C#C/C=C/c1cccc(OC(C)=O)c1: 0.0
C#C/C=C\c1cccc(OC(C)=O)c1: 2.5

C14H20N6O2:

NN[C@H]1CCN[C@H]2CCC[C@](C#Cc3ncno3)(C(N)=O)[C@H]12: 0.0
NN[C@H]1CCN[C@H]2CCC[C@@](C#Cc3ncno3)(C(N)=O)[C@@H]12: 14.2
NN[C@H]1CCN[C@H]2CCC[C@@](C#Cc3ncno3)(C(N)=O)[C@H]12: 14.3
NN[C@H]1CCN[C@H]2CCC[C@](C#Cc3ncno3)(C(N)=O)[C@@H]12: 31.0

C10H13NO:

C=CO[C@H](C#N)/C=C/C1CCC1: 0.0
C=CO[C@H](C#N)/C=C\C1CCC1: 5.7

C14H18N2:

C(=C\[C@@]12CCN[C@@H]1NCC2)/c1ccccc1: 0.0
C(=C/[C@@]12CCN[C@@H]1NCC2)/c1ccccc1: 16.5
C(=C\[C@@]12CCN[C@H]1NCC2)/c1ccccc1: 59.3
C(=C/[C@@]12CCN[C@H]1NCC2)/c1ccccc1: 72.0

C12H19F3N2OS:

O=C(N[C@H]1CCS[C@H](C(F)(F)F)N1)C1CCCCC1: 0.0
O=C(N[C@H]1CCS[C@@H](C(F)(F)F)N1)C1CCCCC1: 0.6

C13H14F3N:

C[C@@H]1C[C@H](/C=C/c2ccc(C(F)(F)F)cn2)C1: 0.0
C[C@@H]1C[C@@H](/C=C/c2ccc(C(F)(F)F)cn2)C1: 3.7
C[C@@H]1C[C@H](/C=C\c2ccc(C(F)(F)F)cn2)C1: 10.5
C[C@@H]1C[C@@H](/C=C\c2ccc(C(F)(F)F)cn2)C1: 13.3